**Calculated reaction enthalpies from bond strengths (gas phase, 298.15 K, bond dissociation enthalpies in kcal/mol, machine-learned potential, ±0.5 kcal/mol)**

C=Cc1ccnc(CO)c1 + O (water) -> C=C(O)c1ccnc(CO)c1 + [H][H] (hydrogen); broken C-H in C=Cc1ccnc(CO)c1 104.0, O-H in O (water) 118.6; formed C-O in C=C(O)c1ccnc(CO)c1 103.7, H-H in [H][H] (hydrogen) 104.1; ΔH 222.6 - 207.8 = 14.8 kcal/mol